Conformers (calculated, gas phase, atoms numbered as in the SMILES, hydrogens last, from a machine-learned potential, ±0.1 kcal/mol)

**OCC/C=C(/c1ccccc1)C1CC1**

conformer: shape | energy above the lowest (kcal/mol)
1: H15-O1-C2-C3 55°; O1-C2-C3-C4 -61°; C2-C3-C4-C5 103°; C4-C5-C6-C7 142°; C4-C5-C12-C13 70° | 0.00
2: H15-O1-C2-C3 53°; O1-C2-C3-C4 -62°; C2-C3-C4-C5 120°; C4-C5-C6-C7 35°; C4-C5-C12-C13 -134° | 0.20
3: H15-O1-C2-C3 66°; O1-C2-C3-C4 -59°; C2-C3-C4-C5 -93°; C4-C5-C6-C7 -143°; C4-C5-C12-C13 -69° | 1.27
4: H15-O1-C2-C3 177°; O1-C2-C3-C4 -62°; C2-C3-C4-C5 -124°; C4-C5-C6-C7 145°; C4-C5-C12-C13 136° | 1.38
5: H15-O1-C2-C3 176°; O1-C2-C3-C4 -63°; C2-C3-C4-C5 -115°; C4-C5-C6-C7 -144°; C4-C5-C12-C13 -136° | 1.57

**OCC/C=C(\c1ccccc1)C1CC1**

1: H15-O1-C2-C3 46°; O1-C2-C3-C4 61°; C2-C3-C4-C5 -104°; C4-C5-C6-C7 -79°; C4-C5-C12-C13 26° | 0.00
2: H15-O1-C2-C3 178°; O1-C2-C3-C4 -62°; C2-C3-C4-C5 -114°; C4-C5-C6-C7 -114°; C4-C5-C12-C13 -22° | 0.25
3: H15-O1-C2-C3 69°; O1-C2-C3-C4 -59°; C2-C3-C4-C5 -101°; C4-C5-C6-C7 -71°; C4-C5-C12-C13 95° | 0.30
4: H15-O1-C2-C3 67°; O1-C2-C3-C4 -59°; C2-C3-C4-C5 -98°; C4-C5-C6-C7 -92°; C4-C5-C12-C13 -22° | 0.39